## Conformers (computed, gas phase, atoms numbered as in the SMILES, hydrogens last, machine-learned potential, ±0.1 kcal/mol)

### C[Si](C)(C)c1ncc(CC(=O)[C@]23CC[C@H]2CCC[C@H]2CC[C@H]23)nn1

conformer: shape | relative energy (kcal/mol)
1: C1-Si2-C5-N6 123°; C7-C8-C9-C10 65°; C8-C9-C10-O11 -75°; C9-C10-C12-C13 166° | 0.00
2: C1-Si2-C5-N6 128°; C7-C8-C9-C10 69°; C8-C9-C10-O11 -64°; C9-C10-C12-C13 -59° | 1.75
3: C1-Si2-C5-N6 117°; C7-C8-C9-C10 74°; C8-C9-C10-O11 -57°; C9-C10-C12-C13 -62° | 1.76
4: C1-Si2-C5-N6 176°; C7-C8-C9-C10 61°; C8-C9-C10-O11 -7°; C9-C10-C12-C13 166° | 3.03
5: C1-Si2-C5-N6 -172°; C7-C8-C9-C10 53°; C8-C9-C10-O11 -103°; C9-C10-C12-C13 106° | 3.13

### C[Si](C)(C)c1ncc(CC(=O)[C@]23CC[C@H]2CCC[C@H]2CC[C@@H]23)nn1

1: C1-Si2-C5-N6 72°; C7-C8-C9-C10 -66°; C8-C9-C10-O11 39°; C9-C10-C12-C13 -44° | 0.00
2: C1-Si2-C5-N6 -49°; C7-C8-C9-C10 68°; C8-C9-C10-O11 -72°; C9-C10-C12-C13 -48° | 0.22
3: C1-Si2-C5-N6 -80°; C7-C8-C9-C10 61°; C8-C9-C10-O11 -62°; C9-C10-C12-C13 152° | 0.88
4: C1-Si2-C5-N6 159°; C7-C8-C9-C10 54°; C8-C9-C10-O11 5°; C9-C10-C12-C13 -39° | 1.26
5: C1-Si2-C5-N6 -44°; C7-C8-C9-C10 65°; C8-C9-C10-O11 -60°; C9-C10-C12-C13 147° | 2.88

### C#CC/C=C/CC#C

1: C2-C3-C4-C5 0°; C4-C5-C6-C7 0° | 0.00
2: C2-C3-C4-C5 2°; C4-C5-C6-C7 -123° | 0.83
3: C2-C3-C4-C5 -122°; C4-C5-C6-C7 123° | 1.26
4: C2-C3-C4-C5 -123°; C4-C5-C6-C7 -122° | 1.40